Geometry, calculated (gas phase, Å, at the energy minimum)

28
C12H14O2
C -1.332 1.400 -1.759
H -1.360 -1.819 2.438
H 1.081 -1.220 -3.712
H 0.264 -1.091 0.713
C 2.689 -0.345 -2.457
C 0.132 0.859 3.528
H -2.817 1.722 -0.227
H 2.497 0.654 -2.818
C 0.403 -0.211 -1.232
C -2.024 0.076 1.684
H 0.258 0.870 -3.087
H -1.948 -0.673 3.662
O -3.122 0.544 1.912
H 1.990 -1.614 -0.793
C -1.347 0.291 0.375
H 2.305 -2.430 -3.117
H -1.768 2.102 -2.456
C -1.345 -0.776 2.755
C 1.630 -0.968 -1.582
C -0.183 0.700 -2.113
H 3.720 -0.554 -2.219
H -0.204 1.618 2.816
C 1.847 -1.461 -2.991
O 0.002 -0.444 2.995
H -0.445 0.962 4.450
H 1.186 1.012 3.739
C -0.191 -0.403 0.015
C -1.919 1.198 -0.519

Structure: COCC(=O)c1cccc(C2CC2)c1

23
C10H10O3
O 4.540 -0.623 1.524
C 3.760 -0.495 0.609
O -2.707 0.684 -0.433
H -1.552 -0.670 1.117
C 0.095 -0.448 -0.245
H -0.121 -0.954 3.105
H -2.623 -1.212 -1.105
C 1.486 -0.401 -0.363
H 1.922 -0.254 -1.343
H 2.359 -0.858 2.874
H -2.604 0.011 -2.393
C -2.401 2.020 -0.785
C -0.717 -0.314 -1.489
C 2.289 -0.547 0.758
C -0.478 -0.647 1.012
C 1.711 -0.748 2.016
H -2.832 2.656 -0.019
C 0.332 -0.800 2.137
H -2.832 2.274 -1.757
O -0.187 -0.300 -2.582
C -2.238 -0.232 -1.392
H 4.118 -0.328 -0.422
H -1.321 2.187 -0.824

Structure: COCC(=O)c1cccc(C=O)c1

21
C9H9FO2
C 0.720 -0.195 -1.834
C 1.092 -0.897 0.505
F 0.402 0.441 -4.068
H -0.131 -1.892 1.958
H 1.103 1.519 1.572
H 1.546 0.979 3.208
H 1.777 -0.336 -2.002
C -1.479 0.389 -2.669
C -1.199 -0.257 -0.361
C 0.169 -0.430 -0.572
H -3.075 0.282 -1.249
C -2.016 0.148 -1.412
H 0.107 1.997 2.961
H -2.090 0.709 -3.500
H 1.427 -1.285 2.558
O 2.247 -1.179 0.262
C -0.116 0.210 -2.852
C 0.709 1.198 2.540
H -1.622 -0.420 0.618
O -0.136 0.070 2.408
C 0.564 -1.052 1.929

Structure: COCC(=O)c1cccc(F)c1

25
C10H12O3
H 1.334 3.050 -1.730
H -2.894 -0.383 2.268
C -0.567 -0.452 3.396
C -2.116 -0.912 1.711
H -0.234 -2.328 0.546
C 1.207 0.382 -1.816
H 1.839 3.115 -3.434
C 1.237 -1.868 -0.953
C -0.395 -0.299 -0.150
H 0.118 -0.955 4.071
C 0.129 0.685 -0.999
C 1.763 -0.902 -1.791
H 2.603 -1.113 -2.438
O -2.128 1.150 0.542
H -2.568 -1.755 1.186
C -1.572 0.077 0.682
C 0.156 -1.576 -0.121
C 1.251 2.568 -2.705
H -0.013 0.284 2.807
H 1.672 -2.857 -0.941
H -0.339 1.657 -0.993
H -1.336 0.066 3.975
O 1.789 1.259 -2.673
H 0.205 2.555 -3.014
O -1.142 -1.447 2.573

Structure: COCC(=O)c1cccc(OC)c1

26
C11H12O3
H 2.507 -2.569 -2.559
C 0.921 -2.576 1.481
C 0.142 -2.029 2.489
O -1.957 1.501 1.671
H 0.151 -0.420 -1.025
H -0.417 3.495 0.601
O 1.736 -2.587 -0.706
O 0.364 1.789 -1.935
C 0.141 -0.882 -0.050
H 1.536 -3.448 1.655
C -1.451 0.892 0.750
H -2.509 2.032 -0.670
C -0.634 -0.331 0.979
H -1.233 -0.450 3.026
C -1.626 1.395 -0.679
H 0.808 -2.052 -2.486
H 0.145 -2.484 3.469
H -1.050 4.227 -0.858
C 0.929 -1.998 0.210
H -1.758 0.575 -1.378
C 1.780 -1.995 -1.994
H 2.096 -0.952 -1.940
C -0.420 2.216 -1.117
H 0.704 3.982 -0.708
C -0.632 -0.899 2.249
C -0.271 3.567 -0.476

Structure: COc1cccc(C(=O)CC(C)=O)c1

28
C11H13NO3
H -0.731 -1.345 0.094
C -2.069 -2.858 3.714
O 0.105 1.980 -3.377
C -0.537 -0.749 0.990
H -2.744 -2.332 4.385
C 0.438 0.871 -1.243
N -0.751 -1.523 2.176
C -1.961 -2.075 2.431
H 3.296 0.795 0.587
O -2.903 -1.934 1.667
O 1.651 -0.517 1.874
C 0.892 -0.247 0.964
H 0.034 -1.630 2.796
C 1.324 0.574 -0.199
H 4.077 2.172 -1.344
C 0.877 1.637 -2.316
H 2.509 2.697 -3.193
C -1.234 1.520 -3.375
H -1.224 0.101 0.947
C 3.061 1.806 -1.310
C 2.634 1.039 -0.230
H -1.677 1.887 -4.294
H -1.276 0.429 -3.362
H -1.110 -2.996 4.208
H -2.508 -3.827 3.492
H -1.786 1.915 -2.521
C 2.193 2.105 -2.347
H -0.577 0.506 -1.213

Structure: COc1cccc(C(=O)CNC(C)=O)c1